Computed electron affinities of radicals (gas phase, 298.15 K, ±0.03 eV)

radical: anion, electron affinity (eV)
C[C](C)C(=O)CC(=O)c1ccc(Cl)cc1: C[C-](C)C(=O)CC(=O)c1ccc(Cl)cc1, 2.072
CC(C)C(=O)[CH]C(=O)c1ccc(Cl)cc1: CC(C)C(=O)[CH-]C(=O)c1ccc(Cl)cc1, 3.191